Conformers, computed (isolated molecules, atoms numbered as in the SMILES, hydrogens last, from a machine-learned potential, ±0.1 kcal/mol):

**O=C(N[C@H]1CCN[C@@H]([N+](=O)[O-])S1)c1ccnc2ccccc12**

conformer	shape	relative energy (kcal/mol)
1	O1-C2-N3-C4 -5°; C2-N3-C4-C5 127°; N7-C8-N9-O10 -145°; O1-C2-C13-C14 134°; N3 on C4 equatorial; N9 on C8 equatorial	0.00
2	O1-C2-N3-C4 -8°; C2-N3-C4-C5 130°; N7-C8-N9-O10 -144°; O1-C2-C13-C14 -52°; N3 on C4 equatorial; N9 on C8 equatorial	0.38
3	O1-C2-N3-C4 162°; C2-N3-C4-C5 150°; N7-C8-N9-O10 -145°; O1-C2-C13-C14 -65°; N3 on C4 equatorial; N9 on C8 equatorial	1.98
4	O1-C2-N3-C4 -177°; C2-N3-C4-C5 135°; N7-C8-N9-O10 -143°; O1-C2-C13-C14 -110°; N3 on C4 equatorial; N9 on C8 equatorial	2.19
5	O1-C2-N3-C4 -6°; C2-N3-C4-C5 130°; N7-C8-N9-O10 -46°; O1-C2-C13-C14 133°; N3 on C4 equatorial; N9 on C8 equatorial	2.35

**C[C@](C#N)(c1nnsn1)[C@@]1([N+](=O)[O-])CSCS1**

conformer	shape	relative energy (kcal/mol)
1	C1-C2-C5-N6 164°; C1-C2-C10-N11 66°; C2-C10-N11-O12 86°	0.00
2	C1-C2-C5-N6 -155°; C1-C2-C10-N11 74°; C2-C10-N11-O12 170°	2.08
3	C1-C2-C5-N6 -51°; C1-C2-C10-N11 -75°; C2-C10-N11-O12 -114°	3.32
4	C1-C2-C5-N6 -40°; C1-C2-C10-N11 170°; C2-C10-N11-O12 74°	3.37
5	C1-C2-C5-N6 145°; C1-C2-C10-N11 171°; C2-C10-N11-O12 -101°	4.20

**C[C@H]1CC[C@H](Br)C[C@]1(S)NO**

conformer	shape	relative energy (kcal/mol)
1	C7-C8-S9-H23 -66°; C7-C8-N10-O11 64°; C8-N10-O11-H25 -120°; C1 on C2 equatorial; Br6 on C5 equatorial; S9 on C8 axial; N10 on C8 equatorial	0.00
2	C7-C8-S9-H23 -28°; C7-C8-N10-O11 -52°; C8-N10-O11-H25 -125°; C1 on C2 equatorial; Br6 on C5 equatorial; S9 on C8 axial; N10 on C8 equatorial	1.43
3	C7-C8-S9-H23 177°; C7-C8-N10-O11 61°; C8-N10-O11-H25 49°; C1 on C2 equatorial; Br6 on C5 equatorial; S9 on C8 axial; N10 on C8 equatorial	1.85
4	C7-C8-S9-H23 96°; C7-C8-N10-O11 66°; C8-N10-O11-H25 -120°; C1 on C2 equatorial; Br6 on C5 equatorial; S9 on C8 axial; N10 on C8 equatorial	2.82
5	C7-C8-S9-H23 -176°; C7-C8-N10-O11 173°; C8-N10-O11-H25 -119°; C1 on C2 equatorial; Br6 on C5 equatorial; S9 on C8 axial; N10 on C8 equatorial	3.71

**C[C@H]1CC[C@H](Br)C[C@@]1(S)NO**

conformer	shape	relative energy (kcal/mol)
1	C7-C8-S9-H23 164°; C7-C8-N10-O11 -166°; C8-N10-O11-H25 -124°; C1 on C2 equatorial; Br6 on C5 equatorial; S9 on C8 equatorial; N10 on C8 axial	0.00
2	C7-C8-S9-H23 58°; C7-C8-N10-O11 74°; C8-N10-O11-H25 -130°; C1 on C2 equatorial; Br6 on C5 equatorial; S9 on C8 equatorial; N10 on C8 axial	1.09
3	C7-C8-S9-H23 173°; C7-C8-N10-O11 -40°; C8-N10-O11-H25 -106°; C1 on C2 equatorial; Br6 on C5 equatorial; S9 on C8 equatorial; N10 on C8 axial	1.53
4	C7-C8-S9-H23 -39°; C7-C8-N10-O11 -160°; C8-N10-O11-H25 -120°; C1 on C2 equatorial; Br6 on C5 equatorial; S9 on C8 equatorial; N10 on C8 axial	1.62

**C[C@H]1CC[C@@H](Br)C[C@@]1(S)NO**

conformer	shape	relative energy (kcal/mol)
1	C7-C8-S9-H23 66°; C7-C8-N10-O11 -57°; C8-N10-O11-H25 110°; C1 on C2 equatorial; Br6 on C5 axial; S9 on C8 equatorial; N10 on C8 axial	0.00
2	C7-C8-S9-H23 69°; C7-C8-N10-O11 -66°; C8-N10-O11-H25 123°; C1 on C2 axial; Br6 on C5 equatorial; S9 on C8 axial; N10 on C8 equatorial	0.41
3	C7-C8-S9-H23 55°; C7-C8-N10-O11 168°; C8-N10-O11-H25 104°; C1 on C2 axial; Br6 on C5 equatorial; S9 on C8 axial; N10 on C8 equatorial	1.51
4	C7-C8-S9-H23 -79°; C7-C8-N10-O11 -57°; C8-N10-O11-H25 111°; C1 on C2 equatorial; Br6 on C5 axial; S9 on C8 equatorial; N10 on C8 axial	2.31
5	C7-C8-S9-H23 172°; C7-C8-N10-O11 -45°; C8-N10-O11-H25 -104°; C1 on C2 equatorial; Br6 on C5 axial; S9 on C8 equatorial; N10 on C8 axial	3.72

**CC(C)(C)[C@H]1C[C@@H]1c1ccc(C(F)(F)F)cc1**

conformer	shape	relative energy (kcal/mol)
1	C1-C2-C5-C6 -153°; C6-C7-C8-C9 150°; C10-C11-C12-F13 26°	0.00
2	C1-C2-C5-C6 -38°; C6-C7-C8-C9 -127°; C10-C11-C12-F13 31°	1.15